Bond dissociation enthalpies, calculated (gas phase, 298.15 K, some bonds left out, machine-learned potential, ±2 kJ/mol)

C=CCNS(=O)(=O)CN(C)C

bond,radicals formed,bond dissociation enthalpy (kJ/mol)
C-S,C=CCN[S](=O)=O + [CH2]N(C)C,274.7
N-S,C=CC[NH] + CN(C)C[S](=O)=O,278.1
C-N,[CH2]C=C (allyl radical) + CN(C)CS([NH])(=O)=O,312.9
C-N,C=CCNS(=O)(=O)C[N]C + [CH3] (methyl radical),329.8
C-H,C=C[CH]NS(=O)(=O)CN(C)C + [H] (hydrogen atom),340.3
C-N,[CH2]S(=O)(=O)NCC=C + C[N]C,341.0
C-H,C=CCNS(=O)(=O)[CH]N(C)C + [H] (hydrogen atom),376.5
C-H,[CH2]N(C)CS(=O)(=O)NCC=C + [H] (hydrogen atom),387.5
C-C,[CH]=C (vinyl radical) + [CH2]NS(=O)(=O)CN(C)C,399.0
N-H,C=CC[N]S(=O)(=O)CN(C)C + [H] (hydrogen atom),423.6
C-H,C=[C]CNS(=O)(=O)CN(C)C + [H] (hydrogen atom),461.1
C-H,[CH]=CCNS(=O)(=O)CN(C)C + [H] (hydrogen atom),469.2

CC(C)c1nc(S)cs1

bond,radicals formed,bond dissociation enthalpy (kJ/mol)
C-C,[CH3] (methyl radical) + C[CH]c1nc(S)cs1,312.1
S-H,CC(C)c1nc([S])cs1 + [H] (hydrogen atom),333.7
C-H,C[C](C)c1nc(S)cs1 + [H] (hydrogen atom),344.6
C-S,CC(C)c1n[c]cs1 + [SH] (sulfanyl radical),374.0
C-H,[CH2]C(C)c1nc(S)cs1 + [H] (hydrogen atom),429.0
C-H,CC(C)c1nc(S)[c]s1 + [H] (hydrogen atom),499.5

C[Si](C)(C)COCc1ccc(N)cc1

bond,radicals formed,bond dissociation enthalpy (kJ/mol)
C-O,C[Si](C)(C)C[O] + [CH2]c1ccc(N)cc1,264.9
C-O,[CH2][Si](C)(C)C + Nc1ccc(C[O])cc1,336.1
C-H,C[Si](C)(C)CO[CH]c1ccc(N)cc1 + [H] (hydrogen atom),350.9
C-Si,C[Si](C)C + [CH2]OCc1ccc(N)cc1,353.6
N-H,C[Si](C)(C)COCc1ccc([NH])cc1 + [H] (hydrogen atom),378.1
C-H,C[Si](C)(C)[CH]OCc1ccc(N)cc1 + [H] (hydrogen atom),379.3
C-Si,[CH3] (methyl radical) + C[Si](C)COCc1ccc(N)cc1,388.8
C-C,[CH2]OC[Si](C)(C)C + Nc1cc[c]cc1,420.5
C-H,[CH2][Si](C)(C)COCc1ccc(N)cc1 + [H] (hydrogen atom),423.0
C-N,C[Si](C)(C)COCc1cc[c]cc1 + [NH2] (amino radical),435.6
C-H,C[Si](C)(C)COCc1[c]cc(N)cc1 + [H] (hydrogen atom),470.4
C-H,C[Si](C)(C)COCc1c[c]c(N)cc1 + [H] (hydrogen atom),472.7

Nc1cccc(NCCO)c1

bond,radicals formed,bond dissociation enthalpy (kJ/mol)
C-N,[NH]c1cccc(N)c1 + [CH2]CO,310.2
C-C,[CH2]Nc1cccc(N)c1 + [CH2]O,328.9
N-H,Nc1cccc([N]CCO)c1 + [H] (hydrogen atom),362.2
C-H,Nc1cccc(N[CH]CO)c1 + [H] (hydrogen atom),374.8
N-H,[NH]c1cccc(NCCO)c1 + [H] (hydrogen atom),377.3
C-H,Nc1cccc(NC[CH]O)c1 + [H] (hydrogen atom),399.2
C-O,[CH2]CNc1cccc(N)c1 + [OH] (hydroxyl radical),400.3
C-N,Nc1c[c]ccc1 + [NH]CCO,416.5
C-N,[NH2] (amino radical) + OCCNc1c[c]ccc1,434.4
O-H,Nc1cccc(NCC[O])c1 + [H] (hydrogen atom),441.7
C-H,Nc1c[c]cc(NCCO)c1 + [H] (hydrogen atom),470.0
C-H,Nc1[c]c(NCCO)ccc1 + [H] (hydrogen atom),471.6
C-H,Nc1cc[c]c(NCCO)c1 + [H] (hydrogen atom),473.5
C-H,Nc1[c]ccc(NCCO)c1 + [H] (hydrogen atom),478.2

CC(=O)Oc1ccc2c(C=O)c[nH]c2c1

bond,radicals formed,bond dissociation enthalpy (kJ/mol)
C-O,C[C]=O (acetyl radical) + [O]c1ccc2c(C=O)c[nH]c2c1,307.8
C-H,CC(=O)Oc1ccc2c([C]=O)c[nH]c2c1 + [H] (hydrogen atom),377.1
C-C,[CH3] (methyl radical) + O=[C]Oc1ccc2c(C=O)c[nH]c2c1,389.9
N-H,CC(=O)Oc1ccc2c(c1)[N]C=C2C=O + [H] (hydrogen atom),393.5
C-H,[CH2]C(=O)Oc1ccc2c(C=O)c[nH]c2c1 + [H] (hydrogen atom),411.7
C-O,CC([O])=O + O=Cc1c[nH]c2c[c]ccc12,418.4
C-C,CC(=O)Oc1ccc2[c]c[nH]c2c1 + [CH]=O (formyl radical),455.4
C-H,CC(=O)Oc1[c]c2[nH]cc(C=O)c2cc1 + [H] (hydrogen atom),476.1
C-H,CC(=O)Oc1c[c]c2c(C=O)c[nH]c2c1 + [H] (hydrogen atom),480.8
C-H,CC(=O)Oc1[c]cc2c(C=O)c[nH]c2c1 + [H] (hydrogen atom),480.8
C-H,CC(=O)Oc1ccc2c(C=O)[c][nH]c2c1 + [H] (hydrogen atom),500.3

COC(=O)c1cscc1OC(C)=O

bond,radicals formed,bond dissociation enthalpy (kJ/mol)
C-O,COC(=O)c1cscc1[O] + C[C]=O (acetyl radical),318.0
C-O,[CH3] (methyl radical) + CC(=O)Oc1cscc1C([O])=O,372.1
C-C,COC(=O)c1cscc1O[C]=O + [CH3] (methyl radical),401.1
C-H,[CH2]C(=O)Oc1cscc1C(=O)OC + [H] (hydrogen atom),415.1
C-H,[CH2]OC(=O)c1cscc1OC(C)=O + [H] (hydrogen atom),416.0
C-O,C[O] (methoxy radical) + CC(=O)Oc1cscc1[C]=O,421.1
C-O,COC(=O)c1[c]csc1 + CC([O])=O,425.6
C-C,CO[C]=O + CC(=O)Oc1[c]csc1,466.1
C-H,COC(=O)c1[c]scc1OC(C)=O + [H] (hydrogen atom),496.6
C-H,COC(=O)c1cs[c]c1OC(C)=O + [H] (hydrogen atom),502.3